# Computed isomers (gas phase, 298.15 K)

## C5H13N3 (±1.5 kJ/mol)

isomer                 relative enthalpy (kJ/mol)
N[C@@H]1CCC[C@H](N)N1  0.0
NCC/C=N/CCN            85.6
C/N=C(\CN)N(C)C        110.3
CN(C)C/C=N/CN          127.6

## C15H20N2O2 (±1.2 kJ/mol)

isomer                                              relative enthalpy (kJ/mol)
N[C@@H]1CCC[C@H]2CC[C@@H](OC(=O)c3ccccn3)[C@@H]21   0.0
N[C@@H]1CCC[C@@H]2CC[C@H](OC(=O)c3ccccn3)[C@H]21    0.8
N[C@@H]1CCC[C@@H]2CC[C@@H](OC(=O)c3ccccn3)[C@@H]21  2.8
N[C@@H]1CCC[C@@H]2CC[C@H](OC(=O)c3ccccn3)[C@@H]21   6.8

## C9H16O3 (±0.9 kJ/mol)

isomer                       relative enthalpy (kJ/mol)
COC[C@@H]1CC[C@@H](CCO)C1=O  0.0
COC[C@@H]1CC[C@H](CCO)C1=O   3.2

## C12H15BrO (±3 kJ/mol)

isomer                         relative enthalpy (kJ/mol)
CC(=O)CC[C@@H](Br)Cc1ccccc1    0.0
Br[C@H]1CC[C@H](Oc2ccccc2)CC1  14.5
C=C(C)C[C@@H](Br)c1ccc(OC)cc1  103.7
C=CCCC[C@@H](Br)Oc1ccccc1      106.7

## C3H5BClF3 (±1.5 kJ/mol)

isomer         relative enthalpy (kJ/mol)
FC(F)(F)CBCCl  0.0
FC(F)(F)BCCCl  47.2

## C4H8FN (±0.7 kJ/mol)

isomer     relative enthalpy (kJ/mol)
NC/C=C/CF  0.0
NC/C=C\CF  8.0